Calculated positions (Å), relaxed molecules. Atoms in the order of the SMILES, hydrogens last

COc1ccc([C@H]2N[C@H]2CC(C)=O)cc1:

atom x y z
C1 -2.029 -0.434 3.893
O2 -0.877 0.277 3.486
C3 -0.290 -0.117 2.324
C4 0.837 0.612 1.937
C5 1.500 0.289 0.767
C6 1.062 -0.764 -0.044
C7 1.771 -1.042 -1.321
N8 1.122 -1.949 -2.279
C9 1.247 -0.522 -2.609
C10 -0.034 0.263 -2.617
C11 0.162 1.661 -2.064
C12 -1.004 2.257 -1.325
O13 1.212 2.249 -2.202
C14 -0.057 -1.483 0.353
C15 -0.739 -1.167 1.530
H16 -2.826 -0.350 3.153
H17 -2.349 0.024 4.822
H18 -1.804 -1.488 4.064
H19 1.170 1.425 2.564
H20 2.362 0.871 0.465
H21 2.850 -1.098 -1.243
H22 1.824 -2.487 -2.771
H23 1.986 -0.236 -3.346
H24 -0.792 -0.265 -2.039
H25 -0.422 0.359 -3.635
H26 -1.133 1.705 -0.391
H27 -0.818 3.305 -1.109
H28 -1.922 2.143 -1.901
H29 -0.403 -2.294 -0.271
H30 -1.605 -1.748 1.811

Double bond: C11=O13
Aromatic bonds: C3:C4, C3:C15, C4:C5, C5:C6, C6:C14, C14:C15

Angles: C1–O2–C3 117°, O2–C3–C4 116°, O2–C3–C15 125°, C4–C3–C15 120°, C3–C4–C5 120°, C4–C5–C6 121°, C5–C6–C7 119°, C5–C6–C14 118°, C7–C6–C14 122°, C6–C7–N8 118°, C6–C7–C9 121°, N8–C7–C9 60°, C7–N8–C9 61°, C7–C9–N8 60°, C7–C9–C10 119°, N8–C9–C10 116°, C9–C10–C11 112°, C10–C11–C12 116°, C10–C11–O13 121°, C12–C11–O13 122°, C6–C14–C15 121°, C3–C15–C14 120°

CC(=O)Cc1ccc(-c2ccc(Cl)cc2)[nH]1:

atom x y z
C1 4.442 1.351 -1.501
C2 3.013 1.170 -1.069
O3 2.103 1.122 -1.870
C4 2.772 1.110 0.428
C5 1.575 0.337 0.866
C6 1.388 -0.426 1.996
C7 0.055 -0.910 1.963
C8 -0.535 -0.431 0.811
C9 -1.881 -0.620 0.284
C10 -2.435 0.273 -0.639
C11 -3.722 0.093 -1.132
C12 -4.472 -0.986 -0.689
Cl13 -6.080 -1.215 -1.289
C14 -3.949 -1.888 0.230
C15 -2.659 -1.703 0.704
N16 0.399 0.343 0.168
H17 4.910 2.153 -0.930
H18 4.490 1.564 -2.563
H19 4.996 0.437 -1.283
H20 2.691 2.160 0.738
H21 3.657 0.718 0.928
H22 2.120 -0.595 2.766
H23 -0.428 -1.513 2.713
H24 -1.869 1.136 -0.965
H25 -4.143 0.788 -1.842
H26 -4.544 -2.727 0.557
H27 -2.244 -2.417 1.401
H28 0.348 0.679 -0.779

Double bond: C2=O3
Aromatic bonds: C5:C6, C5:N16, C6:C7, C7:C8, C8:N16, C9:C10, C9:C15, C10:C11, C11:C12, C12:C14, C14:C15

Angles: C1–C2–O3 122°, C1–C2–C4 116°, O3–C2–C4 122°, C2–C4–C5 116°, C4–C5–C6 130°, C4–C5–N16 123°, C6–C5–N16 108°, C5–C6–C7 107°, C6–C7–C8 108°, C7–C8–C9 131°, C7–C8–N16 107°, C9–C8–N16 122°, C8–C9–C10 121°, C8–C9–C15 120°, C10–C9–C15 118°, C9–C10–C11 121°, C10–C11–C12 119°, C11–C12–Cl13 120°, C11–C12–C14 121°, Cl13–C12–C14 120°, C12–C14–C15 119°, C9–C15–C14 121°, C5–N16–C8 110°